Proton affinities, calculated (isolated molecules, 298.15 K, from a machine-learned potential, ±0.4 kcal/mol)

COC(=O)C=CCC#N

ion formed: atom; proton affinity (kcal/mol)
COC(=[OH+])C=CCC#N: O; 196.2
COC(=O)C=CCC#[NH+]: N; 194.6
C[OH+]C(=O)C=CCC#N: O; 177.7

COC(=O)C=CF

COC(=[OH+])C=CF: O; 197.5
C[OH+]C(=O)C=CF: O; 176.4

COC(=O)C=CN

COC(=[OH+])C=CN: O; 212.2
COC(=O)C=C[NH3+]: N; 206.9